Geometry and vibrations (computed, gas phase, Å, at the energy minimum):

**[SiH3]c1ccc(Br)cc1, C6H7BrSi**

15
C6H7BrSi
Si 0.4952 -1.2812 2.1168
C 0.1359 -0.3228 0.5589
C 1.1042 -0.1767 -0.4407
C 0.8350 0.5133 -1.6177
C -0.4236 1.0705 -1.7950
Br -0.8003 2.0205 -3.3826
C -1.4093 0.9501 -0.8254
C -1.1200 0.2556 0.3439
H 1.9337 -1.1851 2.4309
H 0.1434 -2.7059 1.9538
H -0.3030 -0.7252 3.2265
H 2.0911 -0.6006 -0.3049
H 1.5899 0.6214 -2.3822
H -2.3812 1.3943 -0.9817
H -1.8910 0.1719 1.0994

Frequencies (harmonic, cm-1): 20, 78, 149, 236, 259, 276, 400, 466, 478, 634, 650, 667, 737, 738, 829, 852, 942, 957, 970, 973, 989, 1033, 1092, 1120, 1140, 1209, 1284, 1332, 1408, 1518, 1597, 1623, 2248, 2254, 2259, 3171, 3171, 3209, 3210
Zero-point energy: 66.0 kcal/mol
Entropy at 298.15 K (vibrations below 60 cm^-1 counted as 60): 390.2 J/(mol K)
Rotational constants (GHz): 5.377, 0.445, 0.413

**CC(=O)N[C@H]1CCCC[C@H]1Br, C8H14BrNO**

25
C8H14BrNO
C -3.0944 2.2304 0.6975
C -2.1677 1.0594 0.9026
O -2.1357 0.4275 1.9451
N -1.3667 0.7518 -0.1557
C -0.3091 -0.2239 -0.0253
C 0.1007 -0.7651 -1.3860
C 1.1890 -1.8252 -1.2427
C 2.3956 -1.2870 -0.4806
C 1.9805 -0.7447 0.8816
C 0.8813 0.2977 0.7773
Br 1.5885 1.9431 -0.0424
H -3.1989 2.5069 -0.3493
H -2.7000 3.0816 1.2504
H -4.0674 1.9819 1.1109
H -1.2944 1.4191 -0.9040
H -0.7181 -1.0392 0.5780
H -0.7803 -1.1803 -1.8762
H 0.4657 0.0584 -2.0062
H 1.4911 -2.1815 -2.2277
H 0.7793 -2.6857 -0.7058
H 2.8674 -0.4890 -1.0574
H 3.1404 -2.0721 -0.3496
H 1.5772 -1.5609 1.4906
H 2.8323 -0.3317 1.4200
H 0.5437 0.6283 1.7550

Frequencies (harmonic, cm-1): 32, 51, 72, 92, 126, 184, 215, 269, 306, 351, 371, 452, 459, 478, 504, 561, 613, 670, 670, 803, 849, 877, 911, 932, 966, 995, 1018, 1054, 1060, 1081, 1104, 1106, 1166, 1168, 1227, 1237, 1268, 1291, 1300, 1332, 1338, 1374, 1377, 1392, 1394, 1401, 1413, 1479, 1481, 1493, 1495, 1496, 1507, 1544, 1744, 3019, 3024, 3032, 3046, 3048, 3056, 3084, 3090, 3095, 3099, 3130, 3135, 3158, 3632
Zero-point energy: 135.5 kcal/mol
Entropy at 298.15 K (vibrations below 60 cm^-1 counted as 60): 456.3 J/(mol K)
Rotational constants (GHz): 1.028, 0.612, 0.464